## Deprotonation enthalpies (computed, gas phase, 298.15 K, from a machine-learned potential, ±0.5 kcal/mol)

### COC(=O)COC(=O)C(N)C(=O)OC

| ion formed | atom | deprotonation enthalpy (kcal/mol) |
| --- | --- | --- |
| COC(=O)COC(=O)[C-](N)C(=O)OC | C | 346.5 |
| COC(=O)[CH-]OC(=O)C(N)C(=O)OC | C | 360.4 |
| COC(=O)COC(=O)C([NH-])C(=O)OC | N | 379.8 |

### COCC=NCC(N)=O

| ion formed | atom | deprotonation enthalpy (kcal/mol) |
| --- | --- | --- |
| COCC=N[CH-]C(N)=O | C | 353.5 |
| COCC=NCC([NH-])=O | N | 356.3 |

### NC(=O)c1cccc(C(=O)NCC(=O)O)c1

| ion formed | atom | deprotonation enthalpy (kcal/mol) |
| --- | --- | --- |
| NC(=O)c1cccc(C(=O)NCC(=O)[O-])c1 | O | 324.9 |
| NC(=O)c1cccc(C(=O)[N-]CC(=O)O)c1 | N | 328.8 |
| [NH-]C(=O)c1cccc(C(=O)NCC(=O)O)c1 | N | 342.1 |
| NC(=O)c1cccc(C(=O)N[CH-]C(=O)O)c1 | C | 349.0 |

### CN(C)C1CCC1N

| ion formed | atom | deprotonation enthalpy (kcal/mol) |
| --- | --- | --- |
| CN(C)C1CCC1[NH-] | N | 389.9 |

### CC(=O)OOC(=O)CC(N)=O

| ion formed | atom | deprotonation enthalpy (kcal/mol) |
| --- | --- | --- |
| CC(=O)OOC(=O)[CH-]C(N)=O | C | 334.5 |
| CC(=O)OOC(=O)CC([NH-])=O | N | 347.1 |

### COC(=O)CC(=O)CNC(C)=O

| ion formed | atom | deprotonation enthalpy (kcal/mol) |
| --- | --- | --- |
| COC(=O)[CH-]C(=O)CNC(C)=O | C | 331.9 |
| COC(=O)CC(=O)[CH-]NC(C)=O | C | 346.9 |
| COC(=O)CC(=O)C[N-]C(C)=O | N | 347.3 |
| [CH2-]C(=O)NCC(=O)CC(=O)OC | C | 365.1 |

### CSCOC(=O)CNC(C)=O

| ion formed | atom | deprotonation enthalpy (kcal/mol) |
| --- | --- | --- |
| CSCOC(=O)C[N-]C(C)=O | N | 349.9 |
| CSCOC(=O)[CH-]NC(C)=O | C | 353.1 |
| [CH2-]C(=O)NCC(=O)OCSC | C | 366.6 |

### CP(C)COC(=O)CF

| ion formed | atom | deprotonation enthalpy (kcal/mol) |
| --- | --- | --- |
| CP(C)COC(=O)[CH-]F | C | 364.2 |

### NC(=O)C=Cc1cccc(-c2cccs2)c1

| ion formed | atom | deprotonation enthalpy (kcal/mol) |
| --- | --- | --- |
| [NH-]C(=O)C=Cc1cccc(-c2cccs2)c1 | N | 353.4 |

### CC(CN(C)C)CS(C)(=O)=O

| ion formed | atom | deprotonation enthalpy (kcal/mol) |
| --- | --- | --- |
| CC([CH-]S(C)(=O)=O)CN(C)C | C | 367.7 |
| [CH2-]S(=O)(=O)CC(C)CN(C)C | C | 368.0 |

### COc1nc(NC(C)=O)cs1

| ion formed | atom | deprotonation enthalpy (kcal/mol) |
| --- | --- | --- |
| COc1nc([N-]C(C)=O)cs1 | N | 348.0 |
| [CH2-]C(=O)Nc1csc(OC)n1 | C | 367.8 |